Computed conformers of CCO[C@]12CCN([C@@](C)(CNO)NC)[C@@H]1CCCCO2 (gas phase, atoms numbered as in the SMILES, hydrogens last, machine-learned potential, ±0.4 kJ/mol):

conformer: shape | relative energy (kJ/mol)
- 1: C1-C2-O3-C4 180°; C2-O3-C4-C5 -72°; C6-N7-C8-C9 177°; N7-C8-C10-N11 -58°; C8-C10-N11-O12 166° | 0.0
- 2: C1-C2-O3-C4 -162°; C2-O3-C4-C5 -62°; C6-N7-C8-C9 175°; N7-C8-C10-N11 -52°; C8-C10-N11-O12 -81° | 5.5
- 3: C1-C2-O3-C4 -64°; C2-O3-C4-C5 -49°; C6-N7-C8-C9 58°; N7-C8-C10-N11 173°; C8-C10-N11-O12 81° | 6.2
- 4: C1-C2-O3-C4 179°; C2-O3-C4-C5 -72°; C6-N7-C8-C9 176°; N7-C8-C10-N11 71°; C8-C10-N11-O12 81°; hydrogen bond O12-H···N13 2.14 Å | 13.2
- 5: C1-C2-O3-C4 78°; C2-O3-C4-C5 -86°; C6-N7-C8-C9 58°; N7-C8-C10-N11 173°; C8-C10-N11-O12 -177° | 14.1